# Conformers, calculated (isolated molecules, atoms numbered as in the SMILES, hydrogens last, ±0.1 kcal/mol)

## CC[C@H](CO)c1ccc(Cl)cc1

| conformer | shape | ΔE (kcal/mol) |
| --- | --- | --- |
| 1 | C1-C2-C3-C4 -176°; C2-C3-C4-O5 175°; C3-C4-O5-H21 58°; C2-C3-C6-C7 -123° | 0.00 |
| 2 | C1-C2-C3-C4 -175°; C2-C3-C4-O5 -63°; C3-C4-O5-H21 -68°; C2-C3-C6-C7 44° | 0.65 |
| 3 | C1-C2-C3-C4 -67°; C2-C3-C4-O5 177°; C3-C4-O5-H21 56°; C2-C3-C6-C7 -123° | 0.94 |
| 4 | C1-C2-C3-C4 -175°; C2-C3-C4-O5 61°; C3-C4-O5-H21 179°; C2-C3-C6-C7 -122° | 1.03 |
| 5 | C1-C2-C3-C4 -171°; C2-C3-C4-O5 -57°; C3-C4-O5-H21 -175°; C2-C3-C6-C7 -120° | 1.48 |

## CCC[C@H](Br)CO

| conformer | shape | ΔE (kcal/mol) |
| --- | --- | --- |
| 1 | C1-C2-C3-C4 -178°; C2-C3-C4-Br5 -66°; C3-C4-C6-O7 -177°; C4-C6-O7-H18 -59° | 0.00 |
| 2 | C1-C2-C3-C4 176°; C2-C3-C4-Br5 -177°; C3-C4-C6-O7 54°; C4-C6-O7-H18 62° | 0.52 |
| 3 | C1-C2-C3-C4 58°; C2-C3-C4-Br5 -176°; C3-C4-C6-O7 -177°; C4-C6-O7-H18 -58° | 1.04 |
| 4 | C1-C2-C3-C4 -179°; C2-C3-C4-Br5 -69°; C3-C4-C6-O7 -63°; C4-C6-O7-H18 -78° | 1.57 |
| 5 | C1-C2-C3-C4 -60°; C2-C3-C4-Br5 -64°; C3-C4-C6-O7 -63°; C4-C6-O7-H18 -79° | 1.83 |

## CCCC(CO)CO

| conformer | shape | ΔE (kcal/mol) |
| --- | --- | --- |
| 1 | C1-C2-C3-C4 174°; C2-C3-C4-C5 -175°; C3-C4-C5-O6 163°; C4-C5-O6-H19 50°; C3-C4-C7-O8 177°; hydrogen bond O6-H···O8 1.97 Å | 0.00 |
| 2 | C1-C2-C3-C4 175°; C2-C3-C4-C5 -173°; C3-C4-C5-O6 -55°; C4-C5-O6-H19 -46°; C3-C4-C7-O8 61°; hydrogen bond O6-H···O8 2.01 Å | 0.01 |
| 3 | C1-C2-C3-C4 174°; C2-C3-C4-C5 -179°; C3-C4-C5-O6 172°; C4-C5-O6-H19 174°; C3-C4-C7-O8 55° | 0.98 |
| 4 | C1-C2-C3-C4 -61°; C2-C3-C4-C5 98°; C3-C4-C5-O6 -163°; C4-C5-O6-H19 -51°; C3-C4-C7-O8 -178°; hydrogen bond O6-H···O8 1.99 Å | 1.17 |
| 5 | C1-C2-C3-C4 94°; C2-C3-C4-C5 -58°; C3-C4-C5-O6 -57°; C4-C5-O6-H19 -50°; C3-C4-C7-O8 66°; hydrogen bond O6-H···O8 2.04 Å | 1.50 |

## CCC[C@H](CO)SC

| conformer | shape | ΔE (kcal/mol) |
| --- | --- | --- |
| 1 | C1-C2-C3-C4 177°; C2-C3-C4-C5 -177°; C3-C4-C5-O6 177°; C4-C5-O6-H19 46°; C3-C4-S7-C8 53° | 0.00 |
| 2 | C1-C2-C3-C4 -174°; C2-C3-C4-C5 -59°; C3-C4-C5-O6 -59°; C4-C5-O6-H19 -50°; C3-C4-S7-C8 -167° | 0.46 |
| 3 | C1-C2-C3-C4 178°; C2-C3-C4-C5 -176°; C3-C4-C5-O6 174°; C4-C5-O6-H19 53°; C3-C4-S7-C8 -102° | 0.65 |
| 4 | C1-C2-C3-C4 57°; C2-C3-C4-C5 -179°; C3-C4-C5-O6 -64°; C4-C5-O6-H19 -48°; C3-C4-S7-C8 -169° | 0.65 |
| 5 | C1-C2-C3-C4 -58°; C2-C3-C4-C5 -62°; C3-C4-C5-O6 179°; C4-C5-O6-H19 43°; C3-C4-S7-C8 60° | 1.04 |

## CCC[C@H](CO)c1ccc(N)cc1

| conformer | shape | ΔE (kcal/mol) |
| --- | --- | --- |
| 1 | C1-C2-C3-C4 177°; C2-C3-C4-C5 -175°; C3-C4-C5-O6 176°; C4-C5-O6-H24 53°; C3-C4-C7-C8 -124° | 0.00 |
| 2 | C1-C2-C3-C4 59°; C2-C3-C4-C5 -180°; C3-C4-C5-O6 -65°; C4-C5-O6-H24 -64°; C3-C4-C7-C8 -140° | 0.95 |
| 3 | C1-C2-C3-C4 -175°; C2-C3-C4-C5 -66°; C3-C4-C5-O6 -62°; C4-C5-O6-H24 -61°; C3-C4-C7-C8 39° | 1.24 |
| 4 | C1-C2-C3-C4 -58°; C2-C3-C4-C5 -60°; C3-C4-C5-O6 179°; C4-C5-O6-H24 53°; C3-C4-C7-C8 -122° | 1.33 |
| 5 | C1-C2-C3-C4 -75°; C2-C3-C4-C5 -166°; C3-C4-C5-O6 176°; C4-C5-O6-H24 54°; C3-C4-C7-C8 54° | 1.58 |

## CCC[C@H](N)CO

| conformer | shape | ΔE (kcal/mol) |
| --- | --- | --- |
| 1 | C1-C2-C3-C4 -178°; C2-C3-C4-N5 -63°; C3-C4-N5-H16 72°; C3-C4-C6-O7 -179°; C4-C6-O7-H20 -39°; hydrogen bond O7-H···N5 2.19 Å | 0.00 |
| 2 | C1-C2-C3-C4 -62°; C2-C3-C4-N5 -60°; C3-C4-N5-H16 73°; C3-C4-C6-O7 -179°; C4-C6-O7-H20 -40°; hydrogen bond O7-H···N5 2.20 Å | 0.37 |
| 3 | C1-C2-C3-C4 -177°; C2-C3-C4-N5 62°; C3-C4-N5-H16 69°; C3-C4-C6-O7 -175°; C4-C6-O7-H20 -41°; hydrogen bond O7-H···N5 2.21 Å | 1.16 |
| 4 | C1-C2-C3-C4 -180°; C2-C3-C4-N5 -62°; C3-C4-N5-H16 -171°; C3-C4-C6-O7 179°; C4-C6-O7-H20 72° | 2.17 |
| 5 | C1-C2-C3-C4 -176°; C2-C3-C4-N5 60°; C3-C4-N5-H16 42°; C3-C4-C6-O7 75°; C4-C6-O7-H20 34°; hydrogen bond O7-H···N5 2.13 Å | 2.21 |